# Reaction thermochemistry (computed, gas phase, 298.15 K, ±0.9 kcal/mol)

reaction	type	reaction enthalpy (kcal/mol)
N#Cc1cc2ccc(CN)cc2o1 + ClCl -> N#Cc1cc2ccc(C(N)Cl)cc2o1 + Cl	chlorination of a saturated carbon	-33.7
N#Cc1cc2ccc(CN)cc2o1 + O[N+](=O)[O-] -> N#Cc1cc2ccc(CN)c([N+](=O)[O-])c2o1 + O	nitration of the aromatic ring with nitric acid	-22.8
N#Cc1cc2ccc(CN)cc2o1 + O[N+](=O)[O-] -> N#Cc1oc2cc(CN)ccc2c1[N+](=O)[O-] + O	nitration of the aromatic ring with nitric acid	-22.7
N#Cc1cc2ccc(CN)cc2o1 + C -> C#N + Cc1cc2ccc(CN)cc2o1	exchange of groups with methane	3.0
CC1OCCC1Oc1nnc2ccccc2n1 + ClCl -> CC1OCCC1Oc1nnc2cccc(Cl)c2n1 + Cl	chlorination of the aromatic ring	-27.8
CC1OCCC1Oc1nnc2ccccc2n1 + ClCl -> CC1OCCC1Oc1nnc2ccc(Cl)cc2n1 + Cl	chlorination of the aromatic ring	-28.8
CC1OCCC1Oc1nnc2ccccc2n1 + O[N+](=O)[O-] -> CC1OCCC1Oc1nnc2cc([N+](=O)[O-])ccc2n1 + O	nitration of the aromatic ring with nitric acid	-28.3
CC1OCCC1Oc1nnc2ccccc2n1 + O[N+](=O)[O-] -> CC1OCCC1Oc1nnc2c([N+](=O)[O-])cccc2n1 + O	nitration of the aromatic ring with nitric acid	-21.4
CC(=O)OC1CCC(=O)C([N+](=O)[O-])C1 + O -> CC(=O)OC1CCC(O)(O)C([N+](=O)[O-])C1	hydration of the carbonyl group	-12.0
CC(=O)OC1CCC(=O)C([N+](=O)[O-])C1 + O -> CC(=O)O + O=C1CCC(O)CC1[N+](=O)[O-]	hydrolysis of the C(=O)-O bond	3.4
CC(=O)OC1CCC(=O)C([N+](=O)[O-])C1 + CN -> CN=C1CCC(OC(C)=O)CC1[N+](=O)[O-] + O	imine formation with methylamine	-2.4
CC(=O)OC1CCC(=O)C([N+](=O)[O-])C1 + CO -> COC1(O)CCC(OC(C)=O)CC1[N+](=O)[O-]	addition of methanol to the carbonyl group	-14.8